**Conformers (computed, gas phase, atoms numbered as in the SMILES, hydrogens last, from a machine-learned potential, ±0.1 kcal/mol)**

SCNc1cccc(Cl)c1:

conformer	shape	ΔE (kcal/mol)
1	H11-S1-C2-N3 65°; S1-C2-N3-C4 -67°; C2-N3-C4-C5 156°	0.00
2	H11-S1-C2-N3 64°; S1-C2-N3-C4 -67°; C2-N3-C4-C5 -26°	0.11
3	H11-S1-C2-N3 -76°; S1-C2-N3-C4 -63°; C2-N3-C4-C5 163°	1.04
4	H11-S1-C2-N3 -67°; S1-C2-N3-C4 -171°; C2-N3-C4-C5 165°	1.60
5	H11-S1-C2-N3 -66°; S1-C2-N3-C4 -173°; C2-N3-C4-C5 -18°	1.74

SCNc1ccccc1:

conformer	shape	ΔE (kcal/mol)
1	H10-S1-C2-N3 63°; S1-C2-N3-C4 -67°; C2-N3-C4-C5 -27°	0.00
2	H10-S1-C2-N3 -76°; S1-C2-N3-C4 -63°; C2-N3-C4-C5 -19°	1.12
3	H10-S1-C2-N3 -66°; S1-C2-N3-C4 -171°; C2-N3-C4-C5 164°	1.74
4	H10-S1-C2-N3 -161°; S1-C2-N3-C4 -68°; C2-N3-C4-C5 168°	2.09
5	H10-S1-C2-N3 -60°; S1-C2-N3-C4 -84°; C2-N3-C4-C5 -165°	2.36

Sc1cccc(NCc2ccccc2)c1:

conformer	shape	ΔE (kcal/mol)
1	H16-S1-C2-C3 172°; C5-C6-N7-C8 162°; C6-N7-C8-C9 80°; N7-C8-C9-C10 -155°	0.00
2	H16-S1-C2-C3 1°; C5-C6-N7-C8 18°; C6-N7-C8-C9 -81°; N7-C8-C9-C10 -23°	0.27
3	H16-S1-C2-C3 2°; C5-C6-N7-C8 -18°; C6-N7-C8-C9 -171°; N7-C8-C9-C10 -69°	0.55
4	H16-S1-C2-C3 -177°; C5-C6-N7-C8 -19°; C6-N7-C8-C9 -173°; N7-C8-C9-C10 109°	0.65

c1cc(NCC2CC2)cc(C2CC2)c1:

conformer	shape	ΔE (kcal/mol)
1	C2-C3-N4-C5 -163°; C3-N4-C5-C6 172°; N4-C5-C6-C7 -151°; C9-C10-C11-C12 -147°	0.00
2	C2-C3-N4-C5 -18°; C3-N4-C5-C6 -169°; N4-C5-C6-C7 -148°; C9-C10-C11-C12 -146°	0.71
3	C2-C3-N4-C5 -162°; C3-N4-C5-C6 172°; N4-C5-C6-C7 -151°; C9-C10-C11-C12 -58°	0.92
4	C2-C3-N4-C5 -19°; C3-N4-C5-C6 -174°; N4-C5-C6-C7 81°; C9-C10-C11-C12 -57°	1.00
5	C2-C3-N4-C5 164°; C3-N4-C5-C6 -169°; N4-C5-C6-C7 -148°; C9-C10-C11-C12 -54°	1.70

c1ccc(-c2cccc(NCC3CC3)c2)cc1:

conformer	shape	ΔE (kcal/mol)
1	C3-C4-C5-C6 -39°; C8-C9-N10-C11 164°; C9-N10-C11-C12 -172°; N10-C11-C12-C13 81°	0.00
2	C3-C4-C5-C6 -40°; C8-C9-N10-C11 19°; C9-N10-C11-C12 171°; N10-C11-C12-C13 -152°	0.11
3	C3-C4-C5-C6 -39°; C8-C9-N10-C11 159°; C9-N10-C11-C12 -66°; N10-C11-C12-C13 -152°	0.63
4	C3-C4-C5-C6 -140°; C8-C9-N10-C11 160°; C9-N10-C11-C12 -66°; N10-C11-C12-C13 -154°	0.64
5	C3-C4-C5-C6 -140°; C8-C9-N10-C11 -25°; C9-N10-C11-C12 -65°; N10-C11-C12-C13 -152°	0.74

c1ccc(CCNc2cccc(C3CC3)c2)cc1:

conformer	shape	ΔE (kcal/mol)
1	C3-C4-C5-C6 -84°; C4-C5-C6-N7 -56°; C5-C6-N7-C8 -63°; C6-N7-C8-C9 -27°; C11-C12-C13-C14 34°	0.00
2	C3-C4-C5-C6 -83°; C4-C5-C6-N7 -57°; C5-C6-N7-C8 -62°; C6-N7-C8-C9 -30°; C11-C12-C13-C14 127°	0.90
3	C3-C4-C5-C6 92°; C4-C5-C6-N7 -58°; C5-C6-N7-C8 -62°; C6-N7-C8-C9 155°; C11-C12-C13-C14 -42°	0.95
4	C3-C4-C5-C6 -86°; C4-C5-C6-N7 -58°; C5-C6-N7-C8 -63°; C6-N7-C8-C9 -26°; C11-C12-C13-C14 -61°	1.00
5	C3-C4-C5-C6 -85°; C4-C5-C6-N7 -59°; C5-C6-N7-C8 -63°; C6-N7-C8-C9 155°; C11-C12-C13-C14 133°	1.01